Bond lengths and angles (calculated, isolated molecules, atoms numbered as in the SMILES, hydrogens last)

O/N=C/c1nnc(O)c(F)c1Br:

| bond | length (Å) |
| --- | --- |
| O1-N2 | 1.393 |
| N2=C3 | 1.276 |
| C3-C4 | 1.464 |
| C4:N5 | 1.333 |
| N5:N6 | 1.328 |
| N6:C7 | 1.315 |
| C7-O8 | 1.336 |
| C7:C9 | 1.401 |
| C9-F10 | 1.320 |
| C9:C11 | 1.370 |
| C11-Br12 | 1.866 |
| C11:C4 | 1.416 |

| angle | value (degrees) |
| --- | --- |
| O1-N2-C3 | 109.7 |
| N2-C3-C4 | 123.4 |
| C3-C4-N5 | 111.2 |
| C3-C4-C11 | 127.3 |
| N5-C4-C11 | 121.4 |
| C4-N5-N6 | 121.2 |
| N5-N6-C7 | 119.9 |
| N6-C7-O8 | 119.0 |
| N6-C7-C9 | 122.3 |
| O8-C7-C9 | 118.7 |
| C7-C9-F10 | 119.2 |
| C7-C9-C11 | 118.6 |
| F10-C9-C11 | 122.2 |
| C9-C11-Br12 | 117.9 |

O/N=C\c1nnc(O)c(F)c1Br:

| bond | length (Å) |
| --- | --- |
| O1-N2 | 1.357 |
| N2=C3 | 1.291 |
| C3-C4 | 1.462 |
| C4:N5 | 1.331 |
| N5:N6 | 1.331 |
| N6:C7 | 1.313 |
| C7-O8 | 1.334 |
| C7:C9 | 1.406 |
| C9-F10 | 1.318 |
| C9:C11 | 1.365 |
| C11-Br12 | 1.867 |
| C11:C4 | 1.419 |

| angle | value (degrees) |
| --- | --- |
| O1-N2-C3 | 119.0 |
| N2-C3-C4 | 129.0 |
| C3-C4-N5 | 117.8 |
| C3-C4-C11 | 121.7 |
| N5-C4-C11 | 120.5 |
| C4-N5-N6 | 121.9 |
| N5-N6-C7 | 119.6 |
| N6-C7-O8 | 119.2 |
| N6-C7-C9 | 122.4 |
| O8-C7-C9 | 118.5 |
| C7-C9-F10 | 119.4 |
| C7-C9-C11 | 118.2 |
| F10-C9-C11 | 122.4 |
| C9-C11-Br12 | 119.3 |

O/N=C/c1nnc(S[C@H](F)N(O)c2nnsn2)c(S)n1:

| bond | length (Å) |
| --- | --- |
| O1-N2 | 1.389 |
| N2=C3 | 1.276 |
| C3-C4 | 1.465 |
| C4:N5 | 1.326 |
| N5:N6 | 1.339 |
| N6:C7 | 1.318 |
| C7-S8 | 1.751 |
| S8-C9 | 1.817 |
| C9-F10 | 1.372 |
| C9-N11 | 1.420 |
| N11-O12 | 1.406 |
| N11-C13 | 1.392 |
| C13:N14 | 1.371 |
| N14:N15 | 1.292 |
| N15:S16 | 1.653 |
| S16:N17 | 1.620 |
| C7:C18 | 1.425 |
| C18-S19 | 1.745 |
| C18:N20 | 1.310 |
| N20:C4 | 1.349 |
| N17:C13 | 1.314 |

| angle | value (degrees) |
| --- | --- |
| O1-N2-C3 | 110.2 |
| N2-C3-C4 | 120.0 |
| C3-C4-N5 | 114.4 |
| C3-C4-N20 | 119.4 |
| N5-C4-N20 | 126.1 |
| C4-N5-N6 | 118.1 |
| N5-N6-C7 | 119.3 |
| N6-C7-S8 | 120.6 |
| N6-C7-C18 | 120.6 |
| S8-C7-C18 | 118.8 |
| C7-S8-C9 | 98.9 |
| S8-C9-F10 | 105.3 |
| S8-C9-N11 | 111.3 |
| F10-C9-N11 | 111.8 |

O/N=C\c1nnc2nnnc(B(O)O)c2n1:

| bond | length (Å) |
| --- | --- |
| O1-N2 | 1.352 |
| N2=C3 | 1.291 |
| C3-C4 | 1.459 |
| C4:N5 | 1.376 |
| N5:N6 | 1.293 |
| N6:C7 | 1.355 |
| C7:N8 | 1.368 |
| N8:N9 | 1.279 |
| N9:N10 | 1.388 |
| N10:C11 | 1.313 |
| C11-B12 | 1.600 |
| B12-O13 | 1.352 |
| B12-O14 | 1.346 |
| C11:C15 | 1.431 |
| C15:N16 | 1.347 |
| N16:C4 | 1.322 |
| C15:C7 | 1.388 |

| angle | value (degrees) |
| --- | --- |
| O1-N2-C3 | 119.9 |
| N2-C3-C4 | 129.8 |
| C3-C4-N5 | 117.5 |
| C3-C4-N16 | 117.7 |
| N5-C4-N16 | 124.8 |
| C4-N5-N6 | 120.7 |
| N5-N6-C7 | 117.0 |
| N6-C7-N8 | 116.0 |
| N6-C7-C15 | 121.9 |
| N8-C7-C15 | 122.1 |
| C7-N8-N9 | 119.0 |
| N8-N9-N10 | 122.3 |
| N9-N10-C11 | 121.3 |
| N10-C11-B12 | 118.3 |

O/N=C/c1nnc[nH]1:

| bond | length (Å) |
| --- | --- |
| O1-N2 | 1.390 |
| N2=C3 | 1.277 |
| C3-C4 | 1.447 |
| C4:N5 | 1.311 |
| N5:N6 | 1.379 |
| N6:C7 | 1.307 |
| C7:N8 | 1.359 |
| N8:C4 | 1.360 |

| angle | value (degrees) |
| --- | --- |
| O1-N2-C3 | 110.8 |
| N2-C3-C4 | 118.3 |
| C3-C4-N5 | 125.1 |
| C3-C4-N8 | 124.5 |
| N5-C4-N8 | 110.4 |
| C4-N5-N6 | 107.2 |
| N5-N6-C7 | 107.1 |
| N6-C7-N8 | 110.7 |
| C7-N8-C4 | 104.6 |

O/N=C\c1nncc2cc(Oc3ccccc3)ccc12:

| bond | length (Å) |
| --- | --- |
| O1-N2 | 1.354 |
| N2=C3 | 1.293 |
| C3-C4 | 1.463 |
| C4:N5 | 1.323 |
| N5:N6 | 1.355 |
| N6:C7 | 1.306 |
| C7:C8 | 1.421 |
| C8:C9 | 1.409 |
| C9:C10 | 1.375 |
| C10-O11 | 1.360 |
| O11-C12 | 1.389 |
| C12:C13 | 1.387 |
| C13:C14 | 1.390 |
| C14:C15 | 1.392 |
| C15:C16 | 1.391 |
| C16:C17 | 1.391 |
| C10:C18 | 1.413 |
| C18:C19 | 1.369 |
| C19:C20 | 1.415 |
| C20:C4 | 1.432 |
| C20:C8 | 1.404 |
| C17:C12 | 1.385 |

| angle | value (degrees) |
| --- | --- |
| O1-N2-C3 | 118.7 |
| N2-C3-C4 | 129.1 |
| C3-C4-N5 | 116.5 |
| C3-C4-C20 | 121.3 |
| N5-C4-C20 | 122.2 |
| C4-N5-N6 | 121.7 |
| N5-N6-C7 | 118.6 |
| N6-C7-C8 | 124.5 |
| C7-C8-C9 | 121.8 |
| C7-C8-C20 | 116.8 |
| C9-C8-C20 | 121.4 |
| C8-C9-C10 | 118.7 |
| C9-C10-O11 | 124.5 |
| C9-C10-C18 | 120.7 |